# Bond lengths and angles, calculated (isolated molecules, atoms numbered as in the SMILES, hydrogens last)

## COC(=O)c1nnncc1C(C)C

{"bond": "C1-O2", "length_angstrom": 1.435}
{"bond": "O2-C3", "length_angstrom": 1.326}
{"bond": "C3=O4", "length_angstrom": 1.207}
{"bond": "C3-C5", "length_angstrom": 1.500}
{"bond": "C5:N6", "length_angstrom": 1.339}
{"bond": "N6:N7", "length_angstrom": 1.316}
{"bond": "N7:N8", "length_angstrom": 1.324}
{"bond": "N8:C9", "length_angstrom": 1.332}
{"bond": "C9:C10", "length_angstrom": 1.390}
{"bond": "C10-C11", "length_angstrom": 1.507}
{"bond": "C11-C12", "length_angstrom": 1.527}
{"bond": "C11-C13", "length_angstrom": 1.530}
{"bond": "C10:C5", "length_angstrom": 1.390}
{"bond": "C1-H14", "length_angstrom": 1.087}
{"bond": "C1-H15", "length_angstrom": 1.086}
{"bond": "C1-H16", "length_angstrom": 1.083}
{"bond": "C9-H17", "length_angstrom": 1.081}
{"bond": "C11-H18", "length_angstrom": 1.089}
{"bond": "C12-H19", "length_angstrom": 1.089}
{"bond": "C12-H20", "length_angstrom": 1.089}
{"bond": "C12-H21", "length_angstrom": 1.090}
{"bond": "C13-H22", "length_angstrom": 1.089}
{"bond": "C13-H23", "length_angstrom": 1.087}
{"bond": "C13-H24", "length_angstrom": 1.091}

{"angle": "C1-O2-C3", "value_degrees": 114.4}
{"angle": "O2-C3-O4", "value_degrees": 124.9}
{"angle": "O2-C3-C5", "value_degrees": 112.0}
{"angle": "O4-C3-C5", "value_degrees": 123.0}
{"angle": "C3-C5-N6", "value_degrees": 114.9}
{"angle": "C3-C5-C10", "value_degrees": 122.2}
{"angle": "N6-C5-C10", "value_degrees": 122.9}
{"angle": "C5-N6-N7", "value_degrees": 120.3}
{"angle": "N6-N7-N8", "value_degrees": 120.8}
{"angle": "N7-N8-C9", "value_degrees": 119.6}
{"angle": "N8-C9-C10", "value_degrees": 123.8}
{"angle": "C9-C10-C11", "value_degrees": 122.3}
{"angle": "C9-C10-C5", "value_degrees": 112.6}
{"angle": "C11-C10-C5", "value_degrees": 125.1}

## COC(=O)c1nnncc1C(F)(F)F

{"bond": "C1-O2", "length_angstrom": 1.438}
{"bond": "O2-C3", "length_angstrom": 1.324}
{"bond": "C3=O4", "length_angstrom": 1.202}
{"bond": "C3-C5", "length_angstrom": 1.504}
{"bond": "C5:N6", "length_angstrom": 1.336}
{"bond": "N6:N7", "length_angstrom": 1.322}
{"bond": "N7:N8", "length_angstrom": 1.319}
{"bond": "N8:C9", "length_angstrom": 1.336}
{"bond": "C9:C10", "length_angstrom": 1.381}
{"bond": "C10-C11", "length_angstrom": 1.508}
{"bond": "C11-F12", "length_angstrom": 1.327}
{"bond": "C11-F13", "length_angstrom": 1.336}
{"bond": "C11-F14", "length_angstrom": 1.333}
{"bond": "C10:C5", "length_angstrom": 1.386}
{"bond": "C1-H15", "length_angstrom": 1.086}
{"bond": "C1-H16", "length_angstrom": 1.083}
{"bond": "C1-H17", "length_angstrom": 1.086}
{"bond": "C9-H18", "length_angstrom": 1.080}

{"angle": "C1-O2-C3", "value_degrees": 114.2}
{"angle": "O2-C3-O4", "value_degrees": 126.3}
{"angle": "O2-C3-C5", "value_degrees": 111.5}
{"angle": "O4-C3-C5", "value_degrees": 122.2}
{"angle": "C3-C5-N6", "value_degrees": 115.4}
{"angle": "C3-C5-C10", "value_degrees": 123.1}
{"angle": "N6-C5-C10", "value_degrees": 121.4}
{"angle": "C5-N6-N7", "value_degrees": 120.2}
{"angle": "N6-N7-N8", "value_degrees": 121.5}
{"angle": "N7-N8-C9", "value_degrees": 119.6}
{"angle": "N8-C9-C10", "value_degrees": 122.2}
{"angle": "C9-C10-C11", "value_degrees": 120.9}
{"angle": "C9-C10-C5", "value_degrees": 115.0}
{"angle": "C11-C10-C5", "value_degrees": 124.1}

## COC(=O)c1nnncc1/C(O)=C/C=C/c1ccc2cn[nH]c2c1

{"bond": "C1-O2", "length_angstrom": 1.438}
{"bond": "O2-C3", "length_angstrom": 1.315}
{"bond": "C3=O4", "length_angstrom": 1.215}
{"bond": "C3-C5", "length_angstrom": 1.501}
{"bond": "C5:N6", "length_angstrom": 1.343}
{"bond": "N6:N7", "length_angstrom": 1.310}
{"bond": "N7:N8", "length_angstrom": 1.330}
{"bond": "N8:C9", "length_angstrom": 1.324}
{"bond": "C9:C10", "length_angstrom": 1.401}
{"bond": "C10-C11", "length_angstrom": 1.476}
{"bond": "C11-O12", "length_angstrom": 1.352}
{"bond": "C11=C13", "length_angstrom": 1.353}
{"bond": "C13-C14", "length_angstrom": 1.440}
{"bond": "C14=C15", "length_angstrom": 1.348}
{"bond": "C15-C16", "length_angstrom": 1.460}
{"bond": "C16:C17", "length_angstrom": 1.424}
{"bond": "C17:C18", "length_angstrom": 1.374}
{"bond": "C18:C19", "length_angstrom": 1.407}
{"bond": "C19:C20", "length_angstrom": 1.422}
{"bond": "C20:N21", "length_angstrom": 1.320}
{"bond": "N21:N22", "length_angstrom": 1.353}
{"bond": "N22:C23", "length_angstrom": 1.360}
{"bond": "C23:C24", "length_angstrom": 1.399}
{"bond": "C10:C5", "length_angstrom": 1.396}
{"bond": "C24:C16", "length_angstrom": 1.388}
{"bond": "C23:C19", "length_angstrom": 1.404}
{"bond": "C1-H25", "length_angstrom": 1.086}
{"bond": "C1-H26", "length_angstrom": 1.082}
{"bond": "C1-H27", "length_angstrom": 1.086}
{"bond": "C9-H28", "length_angstrom": 1.081}
{"bond": "O12-H29", "length_angstrom": 0.974}
{"bond": "C13-H30", "length_angstrom": 1.081}
{"bond": "C14-H31", "length_angstrom": 1.081}
{"bond": "C15-H32", "length_angstrom": 1.086}
{"bond": "C17-H33", "length_angstrom": 1.080}
{"bond": "C18-H34", "length_angstrom": 1.081}
{"bond": "C20-H35", "length_angstrom": 1.076}
{"bond": "N22-H36", "length_angstrom": 1.002}
{"bond": "C24-H37", "length_angstrom": 1.082}

{"angle": "C1-O2-C3", "value_degrees": 114.9}
{"angle": "O2-C3-O4", "value_degrees": 123.9}
{"angle": "O2-C3-C5", "value_degrees": 112.4}
{"angle": "O4-C3-C5", "value_degrees": 123.7}
{"angle": "C3-C5-N6", "value_degrees": 113.3}
{"angle": "C3-C5-C10", "value_degrees": 124.4}
{"angle": "N6-C5-C10", "value_degrees": 122.3}
{"angle": "C5-N6-N7", "value_degrees": 121.2}
{"angle": "N6-N7-N8", "value_degrees": 120.5}
{"angle": "N7-N8-C9", "value_degrees": 119.4}
{"angle": "N8-C9-C10", "value_degrees": 124.3}
{"angle": "C9-C10-C11", "value_degrees": 118.7}
{"angle": "C9-C10-C5", "value_degrees": 112.2}
{"angle": "C11-C10-C5", "value_degrees": 129.1}

## COC(=O)c1nnncc1/C(O)=C\C=C/c1ccc2cn[nH]c2c1

{"bond": "C1-O2", "length_angstrom": 1.439}
{"bond": "O2-C3", "length_angstrom": 1.313}
{"bond": "C3=O4", "length_angstrom": 1.216}
{"bond": "C3-C5", "length_angstrom": 1.502}
{"bond": "C5:N6", "length_angstrom": 1.343}
{"bond": "N6:N7", "length_angstrom": 1.309}
{"bond": "N7:N8", "length_angstrom": 1.330}
{"bond": "N8:C9", "length_angstrom": 1.325}
{"bond": "C9:C10", "length_angstrom": 1.396}
{"bond": "C10-C11", "length_angstrom": 1.484}
{"bond": "C11-O12", "length_angstrom": 1.361}
{"bond": "C11=C13", "length_angstrom": 1.344}
{"bond": "C13-C14", "length_angstrom": 1.465}
{"bond": "C14=C15", "length_angstrom": 1.344}
{"bond": "C15-C16", "length_angstrom": 1.473}
{"bond": "C16:C17", "length_angstrom": 1.419}
{"bond": "C17:C18", "length_angstrom": 1.378}
{"bond": "C18:C19", "length_angstrom": 1.403}
{"bond": "C19:C20", "length_angstrom": 1.424}
{"bond": "C20:N21", "length_angstrom": 1.319}
{"bond": "N21:N22", "length_angstrom": 1.356}
{"bond": "N22:C23", "length_angstrom": 1.361}
{"bond": "C23:C24", "length_angstrom": 1.398}
{"bond": "C10:C5", "length_angstrom": 1.392}
{"bond": "C24:C16", "length_angstrom": 1.385}
{"bond": "C23:C19", "length_angstrom": 1.406}
{"bond": "C1-H25", "length_angstrom": 1.086}
{"bond": "C1-H26", "length_angstrom": 1.082}
{"bond": "C1-H27", "length_angstrom": 1.085}
{"bond": "C9-H28", "length_angstrom": 1.081}
{"bond": "O12-H29", "length_angstrom": 0.973}
{"bond": "C13-H30", "length_angstrom": 1.084}
{"bond": "C14-H31", "length_angstrom": 1.085}
{"bond": "C15-H32", "length_angstrom": 1.084}
{"bond": "C17-H33", "length_angstrom": 1.082}
{"bond": "C18-H34", "length_angstrom": 1.080}
{"bond": "C20-H35", "length_angstrom": 1.076}
{"bond": "N22-H36", "length_angstrom": 1.002}
{"bond": "C24-H37", "length_angstrom": 1.081}

{"angle": "C1-O2-C3", "value_degrees": 115.1}
{"angle": "O2-C3-O4", "value_degrees": 123.9}
{"angle": "O2-C3-C5", "value_degrees": 113.0}
{"angle": "O4-C3-C5", "value_degrees": 123.1}
{"angle": "C3-C5-N6", "value_degrees": 114.7}
{"angle": "C3-C5-C10", "value_degrees": 123.4}
{"angle": "N6-C5-C10", "value_degrees": 121.9}
{"angle": "C5-N6-N7", "value_degrees": 121.1}
{"angle": "N6-N7-N8", "value_degrees": 120.8}
{"angle": "N7-N8-C9", "value_degrees": 119.3}
{"angle": "N8-C9-C10", "value_degrees": 123.9}
{"angle": "C9-C10-C11", "value_degrees": 118.2}
{"angle": "C9-C10-C5", "value_degrees": 112.9}
{"angle": "C11-C10-C5", "value_degrees": 128.9}

## COC(=O)c1nnncc1/C(O)=C\C=C\c1ccc2cn[nH]c2c1

{"bond": "C1-O2", "length_angstrom": 1.438}
{"bond": "O2-C3", "length_angstrom": 1.316}
{"bond": "C3=O4", "length_angstrom": 1.213}
{"bond": "C3-C5", "length_angstrom": 1.500}
{"bond": "C5:N6", "length_angstrom": 1.339}
{"bond": "N6:N7", "length_angstrom": 1.315}
{"bond": "N7:N8", "length_angstrom": 1.326}
{"bond": "N8:C9", "length_angstrom": 1.329}
{"bond": "C9:C10", "length_angstrom": 1.394}
{"bond": "C10-C11", "length_angstrom": 1.482}
{"bond": "C11-O12", "length_angstrom": 1.360}
{"bond": "C11=C13", "length_angstrom": 1.348}
{"bond": "C13-C14", "length_angstrom": 1.443}
{"bond": "C14=C15", "length_angstrom": 1.347}
{"bond": "C15-C16", "length_angstrom": 1.461}
{"bond": "C16:C17", "length_angstrom": 1.423}
{"bond": "C17:C18", "length_angstrom": 1.374}
{"bond": "C18:C19", "length_angstrom": 1.407}
{"bond": "C19:C20", "length_angstrom": 1.422}
{"bond": "C20:N21", "length_angstrom": 1.320}
{"bond": "N21:N22", "length_angstrom": 1.353}
{"bond": "N22:C23", "length_angstrom": 1.360}
{"bond": "C23:C24", "length_angstrom": 1.399}
{"bond": "C10:C5", "length_angstrom": 1.392}
{"bond": "C24:C16", "length_angstrom": 1.387}
{"bond": "C23:C19", "length_angstrom": 1.404}
{"bond": "C1-H25", "length_angstrom": 1.086}
{"bond": "C1-H26", "length_angstrom": 1.082}
{"bond": "C1-H27", "length_angstrom": 1.086}
{"bond": "C9-H28", "length_angstrom": 1.082}
{"bond": "O12-H29", "length_angstrom": 0.971}
{"bond": "C13-H30", "length_angstrom": 1.084}
{"bond": "C14-H31", "length_angstrom": 1.083}
{"bond": "C15-H32", "length_angstrom": 1.085}
{"bond": "C17-H33", "length_angstrom": 1.080}
{"bond": "C18-H34", "length_angstrom": 1.081}
{"bond": "C20-H35", "length_angstrom": 1.076}
{"bond": "N22-H36", "length_angstrom": 1.002}
{"bond": "C24-H37", "length_angstrom": 1.082}

{"angle": "C1-O2-C3", "value_degrees": 114.8}
{"angle": "O2-C3-O4", "value_degrees": 124.4}
{"angle": "O2-C3-C5", "value_degrees": 112.6}
{"angle": "O4-C3-C5", "value_degrees": 123.0}
{"angle": "C3-C5-N6", "value_degrees": 114.7}
{"angle": "C3-C5-C10", "value_degrees": 122.8}
{"angle": "N6-C5-C10", "value_degrees": 122.5}
{"angle": "C5-N6-N7", "value_degrees": 120.6}
{"angle": "N6-N7-N8", "value_degrees": 120.9}
{"angle": "N7-N8-C9", "value_degrees": 119.5}
{"angle": "N8-C9-C10", "value_degrees": 123.7}
{"angle": "C9-C10-C11", "value_degrees": 119.9}
{"angle": "C9-C10-C5", "value_degrees": 112.8}
{"angle": "C11-C10-C5", "value_degrees": 127.3}

## COC(=O)c1nnnn1CCC[C@@H]1C[C@@H]2c3ocnc3N[C@H]12

{"bond": "C1-O2", "length_angstrom": 1.440}
{"bond": "O2-C3", "length_angstrom": 1.320}
{"bond": "C3=O4", "length_angstrom": 1.208}
{"bond": "C3-C5", "length_angstrom": 1.484}
{"bond": "C5:N6", "length_angstrom": 1.319}
{"bond": "N6:N7", "length_angstrom": 1.348}
{"bond": "N7:N8", "length_angstrom": 1.297}
{"bond": "N8:N9", "length_angstrom": 1.337}
{"bond": "N9-C10", "length_angstrom": 1.459}
{"bond": "C10-C11", "length_angstrom": 1.523}
{"bond": "C11-C12", "length_angstrom": 1.522}
{"bond": "C12-C13", "length_angstrom": 1.517}
{"bond": "C13-C14", "length_angstrom": 1.551}
{"bond": "C14-C15", "length_angstrom": 1.547}
{"bond": "C15-C16", "length_angstrom": 1.477}
{"bond": "C16:O17", "length_angstrom": 1.367}
{"bond": "O17:C18", "length_angstrom": 1.360}
{"bond": "C18:N19", "length_angstrom": 1.299}
{"bond": "N19:C20", "length_angstrom": 1.379}
{"bond": "C20-N21", "length_angstrom": 1.406}
{"bond": "N21-C22", "length_angstrom": 1.481}
{"bond": "N9:C5", "length_angstrom": 1.345}
{"bond": "C22-C13", "length_angstrom": 1.556}
{"bond": "C22-C15", "length_angstrom": 1.595}
{"bond": "C20:C16", "length_angstrom": 1.341}
{"bond": "C1-H23", "length_angstrom": 1.087}
{"bond": "C1-H24", "length_angstrom": 1.083}
{"bond": "C1-H25", "length_angstrom": 1.087}
{"bond": "C10-H26", "length_angstrom": 1.086}
{"bond": "C10-H27", "length_angstrom": 1.087}
{"bond": "C11-H28", "length_angstrom": 1.092}
{"bond": "C11-H29", "length_angstrom": 1.093}
{"bond": "C12-H30", "length_angstrom": 1.092}
{"bond": "C12-H31", "length_angstrom": 1.092}
{"bond": "C13-H32", "length_angstrom": 1.091}
{"bond": "C14-H33", "length_angstrom": 1.090}
{"bond": "C14-H34", "length_angstrom": 1.088}
{"bond": "C15-H35", "length_angstrom": 1.090}
{"bond": "C18-H36", "length_angstrom": 1.075}
{"bond": "N21-H37", "length_angstrom": 1.011}
{"bond": "C22-H38", "length_angstrom": 1.087}

{"angle": "C1-O2-C3", "value_degrees": 114.5}
{"angle": "O2-C3-O4", "value_degrees": 125.6}
{"angle": "O2-C3-C5", "value_degrees": 111.2}
{"angle": "O4-C3-C5", "value_degrees": 123.2}
{"angle": "C3-C5-N6", "value_degrees": 126.6}
{"angle": "C3-C5-N9", "value_degrees": 124.5}
{"angle": "N6-C5-N9", "value_degrees": 108.9}
{"angle": "C5-N6-N7", "value_degrees": 105.6}
{"angle": "N6-N7-N8", "value_degrees": 110.8}
{"angle": "N7-N8-N9", "value_degrees": 107.0}
{"angle": "N8-N9-C10", "value_degrees": 119.8}
{"angle": "N8-N9-C5", "value_degrees": 107.6}
{"angle": "C10-N9-C5", "value_degrees": 132.3}
{"angle": "N9-C10-C11", "value_degrees": 111.4}